Calculated bond dissociation enthalpies of C#CCC1CCN=N1 (isolated molecules, 298.15 K, from a machine-learned potential, ±0.5 kcal/mol)

bond	radicals formed	bond dissociation enthalpy (kcal/mol)
C-C	[C]#C + [CH2]C1CCN=N1	125.4
C-C	C#C[CH2] + [CH]1CCN=N1	65.4
C-H	[C]#CCC1CCN=N1 + hydrogen atom ([H])	133.4
C-H	C#C[CH]C1CCN=N1 + hydrogen atom ([H])	89.8
C-H	C#CC[C]1CCN=N1 + hydrogen atom ([H])	84.3
C-H	C#CCC1[CH]CN=N1 + hydrogen atom ([H])	98.8
C-H	C#CCC1C[CH]N=N1 + hydrogen atom ([H])	86.0